Fish of single atoms of H and N, H6N8, calculated:

Start (Å):
N 2.02 0.62 -0.04
N 1.15 0.95 0.01
N 0.28 1.49 -0.01
N -0.55 1.03 -0.05
N -1.52 0.22 0.03
N -2.23 -0.51 0.04
H -2.88 -1.05 -0.00
H -2.93 -0.00 -0.13
H -3.00 1.21 0.05
H -2.25 0.43 -0.06
N -0.60 -0.87 -0.03
N 0.10 -1.42 0.08
H 1.15 -0.96 -0.16
H 2.05 -0.45 -0.04

Relaxed: H2N6, 2 H2 and N2
Energy released: 6406 kJ/mol, ±2%

Relaxed positions (Å):
N 2.13 1.03 -0.98
N 1.10 0.79 -0.60
N 0.01 0.41 -0.14
N -0.93 1.52 -0.25
N -2.06 1.22 0.18
N -2.27 0.01 0.74
H -1.63 -0.73 0.47
H -3.25 -0.20 0.77
H -4.72 3.62 0.01
H -4.10 3.21 0.03
N -0.41 -2.84 0.53
N 0.50 -3.46 0.51
H 3.10 -2.25 -0.61
H 3.32 -1.62 -0.94